**Geometry, computed (isolated molecules, Å, at the energy minimum)**

**O[C@@H]1CCCC[C@@H]1c1ccccc1, C12H16O**

Rotational constants (GHz): 1.896, 0.471, 0.458

29
O[C@@H]1CCCC[C@@H]1c1ccccc1 C12H16O
C 1.3805 -0.1509 -0.9460
C 0.0907 0.1932 1.2330
H 2.3040 0.1244 -0.4338
H 1.2889 -1.2372 -0.8918
H 0.1601 0.1801 -4.1659
C 0.1341 -0.1323 -3.1212
H -1.4132 -1.4980 0.0649
C 1.4275 0.2575 -2.4146
C 0.3195 -1.3035 3.1284
C 0.1923 0.5009 -0.2411
C -1.1250 0.1352 -0.9506
H -1.9385 0.6922 -0.4722
H 1.5694 1.3408 -2.4854
H 0.2952 1.5875 -0.3399
O -1.3917 -1.2589 -0.8660
H 0.0292 -1.2187 -3.1103
H 0.9352 -1.7820 1.1348
H -1.0705 1.6261 4.0928
C 0.4852 -1.0331 1.7715
H 2.2838 -0.2072 -2.9050
H -0.3691 -0.5620 5.0222
H 0.6342 -2.2587 3.5253
C -0.4724 1.1402 2.0933
H -2.0007 0.1699 -2.8960
C -0.6373 0.8754 3.4465
H -0.7781 2.0992 1.6935
C -0.2422 -0.3522 3.9697
C -1.0709 0.4916 -2.4261
H -1.0200 1.5807 -2.5101

**O[C@@H]1CCCC[C@H]1c1ccccc1, C12H16O**

Rotational constants (GHz): 1.727, 0.485, 0.444

29
O[C@@H]1CCCC[C@H]1c1ccccc1 C12H16O
C 0.3924 -0.9357 -0.6755
O 0.5730 1.9008 -1.3311
H -0.5620 3.4779 0.3651
C -0.7950 -1.4655 -1.1887
H -0.8736 2.9844 2.8034
H -0.9722 0.5907 3.5319
C -0.9268 2.1811 2.0680
C 1.6015 -1.4179 -1.1764
H 0.0054 -1.1566 2.0332
C 1.6305 -2.4086 -2.1537
H -1.9842 2.0510 1.8190
C -0.7712 -2.4544 -2.1649
H -1.7004 -2.8534 -2.5469
H -1.4457 -0.4515 1.3479
C -0.1548 2.5713 0.8132
H -1.2248 1.2814 -0.5178
H 0.6389 1.0398 2.9986
H -1.7476 -1.1047 -0.8232
C -0.4088 -0.2351 1.6214
H 0.4610 -3.7010 -3.4079
C -0.1830 1.4593 -0.2154
H 2.5796 -2.7681 -2.5261
H 2.5288 -1.0102 -0.7947
H 0.6088 1.1815 -1.9678
C -0.3885 0.8823 2.6577
C 0.4428 -2.9311 -2.6497
C 0.3748 0.1559 0.3650
H 1.4111 0.3622 0.6526
H 0.8901 2.7741 1.0628

**CCC/C(O)=C/[C@@H]1CO1, C7H12O2**

Rotational constants (GHz): 3.770, 0.835, 0.813

21
CCC/C(O)=C/[C@@H]1CO1 C7H12O2
H 0.4261 1.1045 -1.8178
H -0.9682 -0.0423 1.7413
H 2.2722 -0.4018 0.2048
C -0.8062 -0.7937 -0.5395
H 3.6713 0.6588 0.0496
H -0.2136 2.3318 -0.7257
H 1.6838 1.9571 0.8297
C 0.3669 1.4077 -0.7721
C -0.3723 0.3596 -0.0059
C -1.5548 -1.8450 0.1801
C -2.8823 -1.6153 0.7618
H -1.3171 -2.8669 -0.0924
H 2.7840 0.1503 -1.3864
H -0.5949 -0.9808 -1.5821
H -3.3175 -0.6284 0.6705
O -1.7237 -1.6797 1.6083
H -3.5695 -2.4407 0.8895
C 2.6774 0.4487 -0.3425
H 2.2047 2.5080 -0.7508
C 1.7693 1.6626 -0.2161
O -0.5357 0.7054 1.2955

**CCC/C(O)=C\[C@@H]1CO1, C7H12O2**

Rotational constants (GHz): 2.370, 1.011, 0.807

21
CCC/C(O)=C\[C@@H]1CO1 C7H12O2
C 0.4626 -1.1294 -0.1560
C 0.2017 -0.8619 1.2902
C -1.3995 0.2067 -1.1363
C -2.3000 0.3686 -2.2781
H 1.0650 0.1376 2.9753
H -1.8095 0.4000 -0.1538
H 1.7548 -2.0313 -1.2343
H 0.1458 1.9280 1.4808
C -0.2293 -0.6782 -1.2098
H -3.3353 0.6399 -2.1134
C 1.2288 0.0994 1.8975
H 1.3101 1.4936 0.2369
O 1.5722 -1.9167 -0.2982
H -2.0944 -0.1845 -3.1868
O -1.3492 1.3868 -1.9658
H -0.8001 -0.4582 1.4230
H 1.8679 2.1651 1.7686
H 0.2409 -1.8186 1.8135
H 2.2284 -0.3080 1.7440
H 0.1038 -0.9398 -2.2096
C 1.1355 1.5009 1.3124

**C#CN1C[C@@H]1CC#N, C6H6N2**

Rotational constants (GHz): 4.822, 1.218, 1.052

14
C#CN1C[C@@H]1CC#N C6H6N2
C 0.7759 0.2638 0.4783
H -0.9382 1.4718 0.9399
N 1.0576 0.2836 -0.9680
H 0.4289 -1.7247 -0.3817
H 2.2040 -1.3335 -0.1157
C -0.6474 0.4215 0.9515
C 0.0038 0.3835 -1.8160
N -0.8874 -0.5109 3.3862
H -1.6794 0.6206 -3.3147
H 1.5166 0.8033 1.0519
C 1.1904 -0.9762 -0.2095
C -0.7956 -0.0959 2.3114
C -0.9015 0.5058 -2.6030
H -1.3277 -0.1128 0.2896